Conformers (calculated, gas phase, atoms numbered as in the SMILES, hydrogens last, from a machine-learned potential, ±0.004 eV)

O=C1OC[C@@H](CO)[C@@H]1[C@@H]1CO1:

{"conformer": "1", "shape": "C4-C5-C6-O7 -173°; C5-C6-O7-H17 -58°; C5-C8-C9-C10 145°; hydrogen bond O7-H···O11 1.97 Å", "delta_e_ev": 0.000}
{"conformer": "2", "shape": "C4-C5-C6-O7 57°; C5-C6-O7-H17 167°; C5-C8-C9-C10 145°", "delta_e_ev": 0.063}
{"conformer": "3", "shape": "C4-C5-C6-O7 -60°; C5-C6-O7-H17 -174°; C5-C8-C9-C10 149°", "delta_e_ev": 0.071}
{"conformer": "4", "shape": "C4-C5-C6-O7 178°; C5-C6-O7-H17 -175°; C5-C8-C9-C10 44°", "delta_e_ev": 0.092}
{"conformer": "5", "shape": "C4-C5-C6-O7 -58°; C5-C6-O7-H17 -79°; C5-C8-C9-C10 146°", "delta_e_ev": 0.096}

O=C1OC[C@@H](CO)[C@@H]1[C@H]1CO1:

{"conformer": "1", "shape": "C4-C5-C6-O7 -170°; C5-C6-O7-H17 -56°; C5-C8-C9-C10 -12°; hydrogen bond O7-H···O11 1.91 Å", "delta_e_ev": 0.000}
{"conformer": "2", "shape": "C4-C5-C6-O7 -65°; C5-C6-O7-H17 175°; C5-C8-C9-C10 -141°", "delta_e_ev": 0.079}
{"conformer": "3", "shape": "C4-C5-C6-O7 58°; C5-C6-O7-H17 172°; C5-C8-C9-C10 -42°", "delta_e_ev": 0.094}
{"conformer": "4", "shape": "C4-C5-C6-O7 -58°; C5-C6-O7-H17 -173°; C5-C8-C9-C10 -37°", "delta_e_ev": 0.103}
{"conformer": "5", "shape": "C4-C5-C6-O7 -62°; C5-C6-O7-H17 -71°; C5-C8-C9-C10 -140°", "delta_e_ev": 0.103}

O=C1OC[C@@H](CO)[C@H]1[C@H]1CO1:

{"conformer": "1", "shape": "C4-C5-C6-O7 -180°; C5-C6-O7-H17 -75°; C5-C8-C9-C10 -148°; hydrogen bond O7-H···O11 2.04 Å", "delta_e_ev": 0.000}
{"conformer": "2", "shape": "C4-C5-C6-O7 -63°; C5-C6-O7-H17 -178°; C5-C8-C9-C10 -138°", "delta_e_ev": 0.064}
{"conformer": "3", "shape": "C4-C5-C6-O7 56°; C5-C6-O7-H17 -180°; C5-C8-C9-C10 -139°", "delta_e_ev": 0.070}
{"conformer": "4", "shape": "C4-C5-C6-O7 -165°; C5-C6-O7-H17 -51°; C5-C8-C9-C10 -136°; hydrogen bond O7-H···O11 2.04 Å", "delta_e_ev": 0.080}
{"conformer": "5", "shape": "C4-C5-C6-O7 -62°; C5-C6-O7-H17 -77°; C5-C8-C9-C10 -135°", "delta_e_ev": 0.085}

O=C1OC[C@@H](CO)[C@@H]1OC(F)(F)F:

{"conformer": "1", "shape": "C4-C5-C6-O7 57°; C5-C6-O7-H19 167°; C5-C8-O9-C10 128°; C8-O9-C10-F11 178°", "delta_e_ev": 0.000}
{"conformer": "2", "shape": "C4-C5-C6-O7 -60°; C5-C6-O7-H19 -175°; C5-C8-O9-C10 129°; C8-O9-C10-F11 -180°", "delta_e_ev": 0.042}
{"conformer": "3", "shape": "C4-C5-C6-O7 -59°; C5-C6-O7-H19 -79°; C5-C8-O9-C10 131°; C8-O9-C10-F11 -63°", "delta_e_ev": 0.069}
{"conformer": "4", "shape": "C4-C5-C6-O7 171°; C5-C6-O7-H19 66°; C5-C8-O9-C10 100°; C8-O9-C10-F11 63°", "delta_e_ev": 0.091}
{"conformer": "5", "shape": "C4-C5-C6-O7 -55°; C5-C6-O7-H19 -174°; C5-C8-O9-C10 72°; C8-O9-C10-F11 163°", "delta_e_ev": 0.093}

O=C1OC[C@@H](CO)[C@H]1OC(F)(F)F:

{"conformer": "1", "shape": "C4-C5-C6-O7 -64°; C5-C6-O7-H19 -178°; C5-C8-O9-C10 -133°; C8-O9-C10-F11 -178°", "delta_e_ev": 0.000}
{"conformer": "2", "shape": "C4-C5-C6-O7 52°; C5-C6-O7-H19 154°; C5-C8-O9-C10 -95°; C8-O9-C10-F11 176°", "delta_e_ev": 0.019}
{"conformer": "3", "shape": "C4-C5-C6-O7 44°; C5-C6-O7-H19 64°; C5-C8-O9-C10 -141°; C8-O9-C10-F11 62°; hydrogen bond O7-H···O9 2.15 Å", "delta_e_ev": 0.040}
{"conformer": "4", "shape": "C4-C5-C6-O7 -63°; C5-C6-O7-H19 174°; C5-C8-O9-C10 -174°; C8-O9-C10-F11 165°", "delta_e_ev": 0.064}
{"conformer": "5", "shape": "C4-C5-C6-O7 -58°; C5-C6-O7-H19 -76°; C5-C8-O9-C10 -124°; C8-O9-C10-F11 -61°", "delta_e_ev": 0.076}

O=C1OC[C@@H](CO)[C@@H]1c1ccco1:

{"conformer": "1", "shape": "C4-C5-C6-O7 -167°; C5-C6-O7-H19 -56°; C5-C8-C9-C10 -111°", "delta_e_ev": 0.000}
{"conformer": "2", "shape": "C4-C5-C6-O7 -58°; C5-C6-O7-H19 -175°; C5-C8-C9-C10 -118°", "delta_e_ev": 0.023}
{"conformer": "3", "shape": "C4-C5-C6-O7 -64°; C5-C6-O7-H19 176°; C5-C8-C9-C10 -119°", "delta_e_ev": 0.039}
{"conformer": "4", "shape": "C4-C5-C6-O7 -57°; C5-C6-O7-H19 -77°; C5-C8-C9-C10 -125°", "delta_e_ev": 0.042}
{"conformer": "5", "shape": "C4-C5-C6-O7 -62°; C5-C6-O7-H19 -71°; C5-C8-C9-C10 -121°", "delta_e_ev": 0.057}